**Conformers (calculated, gas phase, atoms numbered as in the SMILES, hydrogens last, ±0.1 kcal/mol)**

CCC1CCN(S(C)(=O)=O)CC1:

conformer,shape,relative energy (kcal/mol)
1,C1-C2-C3-C4 174°; C5-N6-S7-C8 -70°; C2 on C3 equatorial; S7 on N6 equatorial,0.00
2,C1-C2-C3-C4 -62°; C5-N6-S7-C8 -71°; C2 on C3 equatorial; S7 on N6 equatorial,0.92
3,C1-C2-C3-C4 -174°; C5-N6-S7-C8 -83°; C2 on C3 equatorial; S7 on N6 equatorial,1.53
4,C1-C2-C3-C4 174°; C5-N6-S7-C8 71°; C2 on C3 axial; S7 on N6 equatorial,1.82
5,C1-C2-C3-C4 64°; C5-N6-S7-C8 -83°; C2 on C3 equatorial; S7 on N6 equatorial,2.48

CCC1CCN(S)CC1:

conformer,shape,relative energy (kcal/mol)
1,C1-C2-C3-C4 -63°; C5-N6-S7-H20 64°; C2 on C3 equatorial; S7 on N6 equatorial,0.00
2,C1-C2-C3-C4 63°; C5-N6-S7-H20 64°; C2 on C3 equatorial; S7 on N6 equatorial,0.96
3,C1-C2-C3-C4 -173°; C5-N6-S7-H20 -117°; C2 on C3 equatorial; S7 on N6 equatorial,2.67
4,C1-C2-C3-C4 61°; C5-N6-S7-H20 -116°; C2 on C3 equatorial; S7 on N6 equatorial,3.63
5,C1-C2-C3-C4 178°; C5-N6-S7-H20 63°,6.19

CCN1CCC(Br)CC1:

conformer,shape,relative energy (kcal/mol)
1,C1-C2-N3-C4 -69°; C2 on N3 equatorial; Br7 on C6 axial,0.00
2,C1-C2-N3-C4 64°; C2 on N3 equatorial; Br7 on C6 axial,0.93
3,C1-C2-N3-C4 -167°; C2 on N3 axial; Br7 on C6 equatorial,2.39
4,C1-C2-N3-C4 70°; C2 on N3 axial; Br7 on C6 equatorial,5.09
5,C1-C2-N3-C4 64°,5.94